Conformers (calculated, gas phase, atoms numbered as in the SMILES, hydrogens last, from a machine-learned potential, ±0.004 eV)

**CS(=O)(=O)CC(Cl)Cl**

conformer: shape | ΔE (eV)
1: C1-S2-C5-C6 83°; S2-C5-C6-Cl7 163° | 0.000
2: C1-S2-C5-C6 158°; S2-C5-C6-Cl7 71° | 0.093
3: C1-S2-C5-C6 -78°; S2-C5-C6-Cl7 -85° | 0.148
4: C1-S2-C5-C6 45°; S2-C5-C6-Cl7 -78° | 0.176
5: C1-S2-C5-C6 85°; S2-C5-C6-Cl7 68° | 0.187

**C[S@](=O)[C@H](Cl)CC(C)(C)C**

1: C1-S2-C4-Cl5 -69°; S2-C4-C6-C7 -154°; C4-C6-C7-C8 64° | 0.000
2: C1-S2-C4-Cl5 60°; S2-C4-C6-C7 -143°; C4-C6-C7-C8 -56° | 0.067
3: C1-S2-C4-Cl5 -74°; S2-C4-C6-C7 72°; C4-C6-C7-C8 -163° | 0.111
4: C1-S2-C4-Cl5 -159°; S2-C4-C6-C7 -146°; C4-C6-C7-C8 -56° | 0.119

**C[S@](=O)[C@@H](Cl)CC(C)(C)C**

1: C1-S2-C4-Cl5 -69°; S2-C4-C6-C7 146°; C4-C6-C7-C8 177° | 0.000
2: C1-S2-C4-Cl5 54°; S2-C4-C6-C7 154°; C4-C6-C7-C8 62° | 0.092
3: C1-S2-C4-Cl5 -77°; S2-C4-C6-C7 70°; C4-C6-C7-C8 37° | 0.126

**C[S@](=O)[C@H](Cl)CC(F)F**

1: C1-S2-C4-Cl5 -71°; S2-C4-C6-C7 -175°; C4-C6-C7-F8 59° | 0.000
2: C1-S2-C4-Cl5 -72°; S2-C4-C6-C7 -79°; C4-C6-C7-F8 -59° | 0.008
3: C1-S2-C4-Cl5 -72°; S2-C4-C6-C7 -163°; C4-C6-C7-F8 -66° | 0.061
4: C1-S2-C4-Cl5 -160°; S2-C4-C6-C7 -175°; C4-C6-C7-F8 61° | 0.087
5: C1-S2-C4-Cl5 59°; S2-C4-C6-C7 -165°; C4-C6-C7-F8 61° | 0.091